# Reaction energies, calculated (isolated molecules, 298.15 K, ±0.6 kcal/mol)

reaction: type; ΔH (kcal/mol); ΔG (kcal/mol)
- COCC(N=O)B(O)O + chlorine (ClCl) ⇌ O=NC(COCCl)B(O)O + hydrogen chloride (Cl): chlorination of a saturated carbon; -31.8; -30.9
- COCC(N=O)P(C)C + chlorine (ClCl) ⇌ COCC(Cl)(N=O)P(C)C + hydrogen chloride (Cl): chlorination of a saturated carbon; -27.2; -26.4
- COCC(N=O)[N+](=O)[O-] + 3 hydrogen ([H][H]) ⇌ COCC(N)N=O + 2 water (O): reduction of the nitro group with hydrogen; -115.0; -111.1